Calculated enthalpies of isomers (isolated molecules, 298.15 K)

C18H25N3S2 (±1 kcal/mol)

isomer: ΔH relative to the lowest isomer listed (kcal/mol)
CN(c1csc(CCCc2cnccn2)c1)[C@@H]1CCCCCS1: 0.0
C(#CC1(S[C@@H]2CC[C@@H]3CNCC[C@@H]32)CCCCC1)c1ncsn1: 16.4

C7H10BN5O6S (±0.3 kcal/mol)

N#C[C@@H](B(O)O)S(=O)(=O)c1[nH]ncc1O[C@H](N)/C=N/O: 0.0
N#C[C@@H](B(O)O)S(=O)(=O)c1[nH]ncc1O[C@@H](N)/C=N\O: 1.8
N#C[C@@H](B(O)O)S(=O)(=O)c1[nH]ncc1O[C@@H](N)/C=N/O: 1.0
N#C[C@@H](B(O)O)S(=O)(=O)c1[nH]ncc1O[C@H](N)/C=N\O: 1.1

C16H14O2S (±0.8 kcal/mol)

CS(=O)(=O)Cc1cc2ccccc2c2ccccc12: 0.0
O=C(Oc1cccc2c1CSCC2)c1ccccc1: 0.8
O=C(Oc1ccccc1)[C@@H]1CSc2ccccc2C1: 2.8

C7H11ClOS (±0.2 kcal/mol)

CS[C@@H]1CCC(=O)[C@@H](Cl)C1: 0.0
CS[C@@H]1CCC(=O)[C@H](Cl)C1: 1.3

C3H8N2O3S (±0.19 kcal/mol)

CS(=O)(=O)/C(CN)=N/O: 0.0
CS(=O)(=O)/C(CN)=N\O: 2.6

C7H15NO (±0.4 kcal/mol)

C[C@@H]1[C@@H](CO)[C@H]1[C@@H](C)N: 4.3
NC[C@@H]1CCCOCC1: 0.0
CC(C)ONC1CCC1: 42.2
CC(C)(C)N1CC(O)C1: 11.3